Geometry, computed (gas phase, Å, at the energy minimum)

32
C12H17NOS
H -2.0153 2.5723 0.7765
H 0.3066 -1.6669 2.2117
H 1.3014 -1.9323 -0.1175
C -0.9811 -0.5931 1.1008
H -0.8824 -0.5623 -1.0442
C 2.7319 0.2251 -0.3806
C 3.7660 -0.5275 -0.9302
C 1.5648 0.4471 -1.1116
O 0.5286 -2.2338 0.3717
H -2.8439 1.6761 2.9282
C -2.6555 0.9964 2.0968
H -3.1689 0.0161 -0.4260
H 2.3692 -1.2661 -3.9279
H -1.2703 -0.2442 3.2025
H 4.4359 -1.6664 -2.6231
C -2.4151 0.8089 -0.3923
S 0.2580 1.4212 -0.4175
H -3.7194 2.1829 0.6353
H -1.7464 -1.3822 1.0472
C 1.4466 -0.0838 -2.3977
H 2.8083 0.6228 0.6206
N 0.3342 -1.1764 1.3238
C -1.2951 0.3277 2.2718
H 0.5489 0.1066 -2.9701
H -3.4409 0.2353 2.1232
C 3.6360 -1.0735 -2.2033
H -2.4552 1.3399 -1.3428
C -2.7300 1.7446 0.7700
H -0.5110 1.0853 2.3331
C -1.0458 0.1492 -0.2358
C 2.4733 -0.8512 -2.9354
H 4.6666 -0.6980 -0.3572
SMILES: ON[C@H]1CCCC[C@H]1Sc1ccccc1

32
C12H17NOS
H 2.0390 -0.2247 1.8754
C 1.6721 -0.3214 0.8531
C 0.5754 0.9332 -1.0308
C 2.7856 -0.7735 -0.0873
H -2.4085 1.1060 -0.2333
H 0.8823 -1.0777 0.8650
H 3.0829 -1.1547 -2.1952
C 1.6983 0.4807 -1.9560
H -2.3751 -2.4733 3.1796
C -1.4157 -0.6950 2.4651
H -4.1039 -0.6839 -0.3077
C -3.3463 -1.6972 1.4283
H -0.2399 0.1993 -1.0802
H 1.5069 -1.6302 -1.5868
C -2.3797 -1.6965 2.4282
H 3.6140 -0.0607 -0.0394
H -0.6608 -0.6858 3.2386
H -0.5366 2.5774 -0.7179
H 1.3103 0.4268 -2.9735
H 2.4782 1.2478 -1.9426
N 0.0944 2.2476 -1.4430
C -3.3521 -0.6904 0.4686
H 3.1750 -1.7373 0.2432
C 2.2789 -0.8580 -1.5211
H -0.3924 2.6274 -3.2384
C -2.3950 0.3176 0.5069
H 1.8285 1.7948 0.4782
C 1.0702 1.0080 0.4115
O -0.7721 2.0465 -2.5766
H -4.0959 -2.4751 1.4009
C -1.4148 0.3149 1.5017
S -0.2034 1.6073 1.5852
SMILES: ON[C@H]1CCCC[C@@H]1Sc1ccccc1

44
C15H24N4O
N 0.4687 0.2495 -0.4233
C 0.6683 -1.2330 1.3860
C 0.6571 3.9136 -3.0649
C 0.1718 5.2023 -2.9052
C -2.2903 -1.6914 1.4255
H 1.1664 1.4537 -3.2762
C 0.1018 0.4712 -1.8071
H 1.1010 -3.1914 0.6394
H -2.1274 -1.3770 2.4590
H -1.6161 -3.3772 0.2280
C 0.2787 2.8962 -2.1814
H 2.6632 -2.4475 2.2334
H -0.9832 0.6053 -1.8529
H 2.1272 -4.6180 3.4322
H -0.8505 2.4361 -0.4138
C 0.7991 -2.7389 1.5946
H 2.1058 0.1743 1.7221
H 0.2498 -0.7857 2.2910
H 1.3341 3.6855 -3.8790
H -0.1323 -1.7596 -0.5345
H 0.3642 -0.4023 -2.4254
H -1.0801 6.5094 -1.7413
C -0.7003 5.5057 -1.8631
C -0.2087 -0.9066 0.1635
C -1.6760 -0.6585 0.4727
H -3.3708 -1.6868 1.2780
H -0.6483 -3.0608 3.1152
N 0.7940 1.6108 -2.3560
C 1.8788 -0.0895 -0.2570
C -1.0697 4.4987 -0.9808
H -1.7387 4.7191 -0.1603
C -1.7603 -3.1229 1.2816
H 0.4732 5.9723 -3.6019
N 1.9794 -0.6077 1.0959
H -1.7727 0.3416 0.9004
C -0.5860 3.2023 -1.1275
H -2.2372 -0.6579 -0.4639
H 2.1719 -0.8736 -0.9748
H -2.5246 -3.8074 1.6524
H 2.5180 0.7756 -0.4065
O 2.2439 -4.3271 2.5263
H -0.3071 -4.4677 2.1259
C -0.4864 -3.3930 2.0851
N 1.8501 -2.9416 2.5886
SMILES: ON[C@H]1CCCC[C@@H]2[C@@H]1NCN2CNc1ccccc1

30
C9H17F2NO
C 1.7837 -1.2301 1.0988
H 1.8498 0.8036 1.8438
H -0.6314 0.4228 1.4563
O -2.7430 1.3743 -1.8461
H 0.1239 -2.5189 1.5099
H 0.6829 2.5652 -1.0519
C -0.5902 0.8781 -1.0352
C 1.9234 0.9804 -0.3110
C 2.2374 0.2306 0.9956
H -1.6878 -0.9485 1.4189
C 0.5632 1.6777 -0.4256
N -1.8028 1.6594 -0.7975
C -0.7209 -0.5907 1.0684
C 0.3804 -1.4682 1.6590
F -1.6558 -2.6554 -0.8004
C -1.8431 -1.3294 -1.0672
H 1.8854 -1.6976 0.1158
H 3.3234 0.2396 1.1026
H 0.4010 -1.3043 2.7389
H -1.9391 -1.2108 -2.1449
H -0.4208 0.7944 -2.1165
H 2.0762 0.3091 -1.1615
F -3.0503 -1.0124 -0.5099
H 0.2627 2.0439 0.5593
H 0.1782 -1.0662 -0.8335
C -0.7047 -0.5387 -0.4644
H -3.4676 0.9627 -1.3690
H 2.4836 -1.7650 1.7431
H 2.6798 1.7596 -0.4145
H -1.5774 2.6346 -0.9613
SMILES: ON[C@H]1CCCCCC[C@H]1C(F)F

20
C5H12N2O
C -0.2029 -0.1536 0.9062
H -2.0010 0.3701 1.5809
C -0.6887 -1.1427 -0.1385
H 1.2335 -1.6292 -0.9631
O -0.7060 0.8828 2.9299
H -0.0950 -1.8701 -2.0836
H 0.7272 -0.5278 1.3586
C 0.9946 1.1231 -0.7632
C 0.5421 0.1893 -1.8725
H 1.1261 2.1363 -1.1409
H -0.3777 0.5839 -2.3089
H -1.6687 -0.8109 -0.4926
H -0.6798 0.3735 3.7414
N -0.0169 1.1517 0.2891
C 0.2870 -1.2041 -1.3096
H 0.2524 1.8047 1.0145
N -1.1821 -0.0883 1.9732
H -0.8114 -2.1214 0.3243
H 1.9709 0.7802 -0.3859
H 1.2965 0.1528 -2.6593
SMILES: ON[C@H]1CCCCN1

19
C5H11NOS
H -2.2727 2.7736 0.1411
H -0.1217 -1.7477 1.5354
H -0.5738 0.8376 1.3428
H 0.4933 0.7898 -1.5033
H 2.1072 -0.1229 0.2295
C 0.1437 -1.9019 -0.5830
C 1.2664 -0.2166 0.9245
H 0.9349 -1.8003 -1.3297
H -0.2572 -2.9116 -0.6586
C 0.2493 0.8830 0.6289
H 1.6726 -0.0686 1.9257
H 0.7241 1.8627 0.7222
H 1.4583 -2.3555 1.0463
O -2.3188 1.9188 -0.2911
H -1.5039 1.7829 -2.0470
N -1.1393 1.9222 -1.1099
C 0.6846 -1.6212 0.8102
S -1.2259 -0.7998 -1.0115
C -0.3211 0.7755 -0.7724
SMILES: ON[C@H]1CCCCS1